# Vibrations of C=CCS/C=C/c1ccc(N)cc1, C11H13NS (calculated, isolated molecules, harmonic)

Frequencies (harmonic, cm-1): 15, 45, 56, 76, 113, 124, 178, 230, 252, 282, 307, 362, 380, 409, 414, 446, 513, 536, 609, 628, 652, 726, 760, 793, 812, 825, 846, 850, 868, 906, 938, 948, 959, 969, 977, 1018, 1031, 1092, 1101, 1146, 1198, 1226, 1236, 1255, 1268, 1309, 1318, 1322, 1344, 1360, 1447, 1468, 1476, 1556, 1622, 1654, 1655, 1673, 1687, 3056, 3114, 3142, 3148, 3162, 3166, 3168, 3170, 3185, 3191, 3237, 3565, 3668
Zero-point energy: 558 kJ/mol
Entropy at 298.15 K (vibrations below 60 cm^-1 counted as 60): 488.5 J/(mol K)
Rotational constants (GHz): 1.697, 0.268, 0.235